## Reaction energies (computed, isolated molecules, 298.15 K, from a machine-learned potential, ±2 kJ/mol)

reaction	heat of reaction (kJ/mol)	ΔG (kJ/mol)	log10 K
CC#CC1CCC1 + ClCl ⇌ ClCC#CC1CCC1 + Cl	-103.0	-99.8	17.5
CC#CC1CCC1 + [H][H] ⇌ CC#CCCCC	-142.2	-112.9	19.8
CC#CC1CCC1 + C ⇌ C#CC1CCC1 + CC	27.8	28.9	-5.1
CC#CC1CCC1 + [H][H] ⇌ CC#CC(C)CC	-148.1	-117.7	20.6
CC#CC1CO1 + O ⇌ CC#CC(O)CO	-95.8	-51.5	9.0
CC#CC1CO1 + ClCl ⇌ CC#CC1(Cl)CO1 + Cl	-119.4	-117.1	20.5
CC#CC1CO1 + [H][H] ⇌ CC=CC1CO1	-171.7	-131.0	22.9
CC#CC1CO1 + ClCl ⇌ ClCC#CC1CO1 + Cl	-98.7	-95.8	16.8
CC#CC=O + ClCl ⇌ O=CC#CCCl + Cl	-94.6	-92.3	16.2
CC#CC=O + C ⇌ C=O + CC#CC	27.5	27.2	-4.8
CC#CC=O + O ⇌ CC#CC(O)O	-20.5	26.6	-4.7
CC#CC=O + C#N ⇌ CC#CC(O)C#N	-43.7	1.3	-0.2
CC#CCCF + C ⇌ CC#CCC + CF	24.7	20.1	-3.5
CC#CCCF + ClCl ⇌ FCCC#CCCl + Cl	-100.2	-97.6	17.1
CC#CCCF + [H][H] ⇌ CC=CCCF	-160.9	-120.7	21.1
CC#CCCF + ClCl ⇌ CC#CCC(F)Cl + Cl	-127.4	-124.7	21.8
CC#CCCl + C ⇌ CC#CC + CCl	1.6	1.2	-0.2
CC#CCCl + ClCl ⇌ ClCC#CCCl + Cl	-97.8	-92.8	16.3
CC#CCCl + O ⇌ CC#CCO + Cl	21.3	23.1	-4.1
CC#CCCl + ClCl ⇌ CC#CC(Cl)Cl + Cl	-100.8	-98.9	17.3
CC#CCF + [H][H] ⇌ CC=CCF	-172.6	-132.0	23.1
CC#CCF + ClCl ⇌ CC#CC(F)Cl + Cl	-117.3	-115.2	20.2
CC#CCF + ClCl ⇌ FCC#CCCl + Cl	-96.9	-94.1	16.5
CC#CCF + C ⇌ C#CC + CCF	6.7	6.7	-1.2
CC#CCN(C)C + [H][H] ⇌ CC=CCN(C)C	-164.4	-123.9	21.7
CC#CCN(C)C + ClCl ⇌ CN(C)CC#CCCl + Cl	-101.9	-98.2	17.2
CC#CCN(C)C + ClCl ⇌ CC#CCN(C)CCl + Cl	-142.0	-139.6	24.5
CC#CCN(C)C + C ⇌ C#CC + CCN(C)C	23.3	22.8	-4.0
CC#CCl + ClCl ⇌ ClC#CCCl + Cl	-97.8	-99.8	17.5
CC#CCl + C ⇌ C#CCl + CC	31.6	31.7	-5.6
CC#CCl + [H][H] ⇌ CC=CCl	-200.1	-166.2	29.1